**Calculated geometry and vibrations (isolated molecules, Å, at the energy minimum)**

COC(=O)Oc1ncn(C)n1, C5H7N3O3:

Frequencies (harmonic, cm-1): 35, 66, 91, 111, 137, 173, 193, 286, 310, 375, 406, 513, 647, 687, 695, 780, 793, 838, 861, 969, 1037, 1052, 1089, 1132, 1159, 1192, 1231, 1239, 1312, 1348, 1370, 1460, 1467, 1484, 1487, 1500, 1510, 1514, 1536, 1578, 1834, 3069, 3070, 3154, 3155, 3165, 3187, 3266
Zero-point energy: 3.692 eV
Entropy at 298.15 K (vibrations below 60 cm^-1 counted as 60): 427.5 J/(mol K)
Rotational constants (GHz): 3.829, 0.553, 0.539

18
COC(=O)Oc1ncn(C)n1 C5H7N3O3
N -2.001 -0.901 0.750
C 3.684 1.368 -1.235
O 2.509 0.686 -1.691
H 4.102 0.858 -0.372
C -2.420 0.293 0.306
C 1.545 0.635 -0.784
N -0.804 -1.200 0.198
H 3.444 2.393 -0.969
C -0.591 -0.136 -0.548
C -2.637 -1.816 1.667
O 0.514 -0.046 -1.337
H -2.849 -2.755 1.163
H 4.374 1.338 -2.070
H -1.981 -1.997 2.513
H -3.352 0.737 0.612
N -1.541 0.815 -0.532
O 1.567 1.093 0.320
H -3.564 -1.366 2.010

COC(=O)S[C@@H]1CCCC[C@@H]1OC, C9H16O3S:

Frequencies (harmonic, cm-1): 35, 48, 64, 78, 117, 133, 162, 171, 176, 233, 249, 267, 303, 339, 351, 406, 431, 485, 512, 571, 662, 692, 764, 818, 836, 842, 882, 912, 928, 969, 1013, 1021, 1053, 1078, 1096, 1125, 1145, 1177, 1183, 1186, 1203, 1210, 1226, 1233, 1252, 1282, 1302, 1338, 1360, 1370, 1375, 1387, 1399, 1408, 1474, 1476, 1485, 1489, 1494, 1497, 1503, 1508, 1509, 1517, 1753, 2994, 3003, 3022, 3034, 3040, 3051, 3063, 3066, 3080, 3080, 3083, 3090, 3106, 3140, 3149, 3182
Zero-point energy: 6.742 eV
Entropy at 298.15 K (vibrations below 60 cm^-1 counted as 60): 502.2 J/(mol K)
Rotational constants (GHz): 1.338, 0.395, 0.330

29
COC(=O)S[C@@H]1CCCC[C@@H]1OC C9H16O3S
H 3.255 0.996 0.043
H -0.506 1.181 0.086
C -1.644 0.689 -2.189
H -2.054 1.736 -4.557
H 2.606 -0.775 1.651
C -0.177 -2.765 2.098
O 0.215 -1.887 1.068
C 2.237 0.956 0.432
H -1.183 -0.513 1.683
O -2.475 0.265 -3.152
C 0.781 0.144 2.307
H -1.256 -2.704 2.272
O -1.272 1.826 -2.060
H 1.908 1.991 0.569
H 0.075 -3.770 1.772
S -1.209 -0.688 -1.177
C -0.096 0.178 -0.034
H 0.752 -0.389 3.258
H 2.840 0.746 2.500
C 1.325 0.265 -0.577
H 1.310 0.808 -1.522
H 0.345 -2.557 3.035
H -3.442 2.069 -3.506
H -3.563 0.801 -4.757
C -2.908 1.295 -4.049
C -0.152 -0.537 1.308
H 0.393 1.148 2.499
H 1.688 -0.745 -0.776
C 2.207 0.234 1.775

COC(=O)S[C@@H]1CCCS1, C6H10O2S2:

Frequencies (harmonic, cm-1): 48, 73, 86, 118, 137, 164, 219, 225, 276, 354, 401, 493, 517, 563, 691, 698, 710, 747, 835, 869, 903, 916, 990, 1008, 1041, 1060, 1132, 1150, 1183, 1190, 1206, 1227, 1264, 1270, 1306, 1338, 1367, 1474, 1484, 1490, 1497, 1506, 1508, 1753, 3045, 3057, 3067, 3068, 3108, 3121, 3127, 3132, 3151, 3184
Zero-point energy: 4.312 eV
Entropy at 298.15 K (vibrations below 60 cm^-1 counted as 60): 438.4 J/(mol K)
Rotational constants (GHz): 2.633, 0.505, 0.477

20
COC(=O)S[C@@H]1CCCS1 C6H10O2S2
C 0.166 -0.700 -0.980
H -0.435 -1.597 -0.861
C 2.519 -0.145 -2.113
H 1.787 -1.678 0.006
H 3.334 0.258 -0.145
C -1.756 0.210 0.700
H -4.083 1.641 2.380
H -3.946 -0.116 2.089
H 1.060 -0.386 0.965
H 3.175 -1.009 -2.205
C 1.366 -0.671 -0.039
C -3.401 0.812 2.235
S -0.938 0.731 -0.776
O -1.554 -0.817 1.295
S 0.844 -0.619 -2.665
H -2.734 0.708 3.087
H 2.886 0.651 -2.756
H 1.989 1.304 -0.612
C 2.374 0.285 -0.659
O -2.653 1.138 1.055